## Proton affinities (computed, isolated molecules, 298.15 K, machine-learned potential, ±0.02 eV)

### COC(N)C(=O)NCOC(C)=O

ion formed,atom,proton affinity (eV)
COC([NH3+])C(=O)NCOC(C)=O,N,9.596
COC(N)C(=[OH+])NCOC(C)=O,O,9.521
C[OH+]C(N)C(=O)NCOC(C)=O,O,8.870

### CCC1CC(C(C)=O)CO1

ion formed,atom,proton affinity (eV)
CCC1CC(C(C)=[OH+])CO1,O,9.093
CCC1CC(C(C)=O)C[OH+]1,O,9.092

### COC(=O)C1(O)CCC1

ion formed,atom,proton affinity (eV)
COC(=[OH+])C1(O)CCC1,O,8.828
C[OH+]C(=O)C1(O)CCC1,O,8.035

### Fc1ccncc1-c1ccccc1

ion formed,atom,proton affinity (eV)
Fc1cc[nH+]cc1-c1ccccc1,N,9.680

### COC(=O)NCc1ccccc1

ion formed,atom,proton affinity (eV)
COC(=[OH+])NCc1ccccc1,O,9.085
C[OH+]C(=O)NCc1ccccc1,O,8.166

### CC(=O)OCCc1cccc(C(=O)O)c1

ion formed,atom,proton affinity (eV)
CC(=O)OCCc1cccc(C(O)=[OH+])c1,O,9.130
CC(=[OH+])OCCc1cccc(C(=O)O)c1,O,8.875
CC(=O)[OH+]CCc1cccc(C(=O)O)c1,O,8.113